Conformers (calculated, gas phase, atoms numbered as in the SMILES, hydrogens last, ±0.4 kJ/mol)

CS(=O)(=O)c1ccc(O)c(CCc2cccc(NN)c2)c1:

| conformer | shape | relative energy (kJ/mol) |
| --- | --- | --- |
| 1 | C1-S2-C5-C6 -95°; C7-C8-O9-H27 0°; C8-C10-C11-C12 -75°; C10-C11-C12-C13 -46°; C11-C12-C13-C14 119°; hydrogen bond N19-H···O3 2.15 Å | 0.00 |
| 2 | C1-S2-C5-C6 94°; C7-C8-O9-H27 176°; C8-C10-C11-C12 -76°; C10-C11-C12-C13 -57°; C11-C12-C13-C14 -87° | 0.52 |
| 3 | C1-S2-C5-C6 -93°; C7-C8-O9-H27 180°; C8-C10-C11-C12 -76°; C10-C11-C12-C13 -46°; C11-C12-C13-C14 116°; hydrogen bond N19-H···O3 2.17 Å | 1.09 |
| 4 | C1-S2-C5-C6 -87°; C7-C8-O9-H27 -153°; C8-C10-C11-C12 -90°; C10-C11-C12-C13 63°; C11-C12-C13-C14 -95° | 3.90 |
| 5 | C1-S2-C5-C6 91°; C7-C8-O9-H27 1°; C8-C10-C11-C12 -77°; C10-C11-C12-C13 180°; C11-C12-C13-C14 97° | 13.76 |

C=CCC(=O)/N=C/[Si](C)(C)C:

| conformer | shape | relative energy (kJ/mol) |
| --- | --- | --- |
| 1 | C1-C2-C3-C4 129°; C2-C3-C4-O5 17°; C3-C4-N6-C7 134°; N6-C7-Si8-C9 -124° | 0.00 |
| 2 | C1-C2-C3-C4 130°; C2-C3-C4-O5 12°; C3-C4-N6-C7 134°; N6-C7-Si8-C9 -122° | 0.03 |
| 3 | C1-C2-C3-C4 -128°; C2-C3-C4-O5 -16°; C3-C4-N6-C7 -133°; N6-C7-Si8-C9 -59° | 1.60 |